# Interaction energies (calculated, isolated molecules, molecules kept rigid in the shapes that they have in contact, zero with the same shapes far apart, machine-learned potential, ±0.4 kJ/mol)

## C[C@@](N)(O)[SiH3] and uracil (O=c1cc[nH]c(=O)[nH]1), N···H

distance (Å),interaction energy (kJ/mol)
1.56,-22.1
1.76,-42.3
1.96,-46.9
2.16,-44.3
2.36,-38.8
2.66,-29.8
2.96,-21.9
3.46,-12.9
3.96,-7.6
4.96,-3.0
5.96,-1.3
7.96,-0.4

## C#CCB(O)O and OC=O, O···H

distance (Å),interaction energy (kJ/mol)
1.34,-7.8
1.54,-51.8
1.74,-60.8
1.94,-56.3
2.14,-47.5
2.44,-34.4
2.74,-24.2
3.24,-13.4
3.74,-7.7
4.74,-3.0
5.74,-1.2
7.74,-0.4

## COCCN and N-methylacetamide (CNC(C)=O), N···H

distance (Å),interaction energy (kJ/mol)
1.66,-23.2
1.86,-39.2
2.06,-42.8
2.26,-40.5
2.46,-35.9
2.76,-28.2
3.06,-21.3
3.56,-13.1
4.06,-8.1
5.06,-3.4
6.06,-1.6
8.06,-0.5